Geometry, calculated (gas phase, Å, at the energy minimum)

45
C17H23NO3S
H -1.2785 -0.4978 1.7649
H 1.4650 2.0605 -0.3225
S -1.3405 1.8893 -0.0050
C -1.9538 3.5525 2.8201
H 2.9507 -3.8797 -0.4599
H 1.4516 -3.8721 -1.3748
H 1.8005 -0.1236 -3.9809
C -0.3505 -0.4229 1.2012
C -2.6858 1.6890 1.1396
C 1.2411 1.0432 0.0053
H -5.4178 -0.3179 1.3743
H 2.2028 -2.4008 -4.1125
C 0.0015 1.0210 0.8904
H 0.1827 1.5668 1.8182
H 3.9211 -2.1986 -1.9936
H 3.5192 -0.4154 -3.7067
H -5.7240 1.0189 3.4463
H 3.2352 -0.2358 -1.2957
C -2.8528 2.4480 2.3120
C 2.2810 -3.2427 -1.0436
H -4.0604 2.7651 4.0301
C 1.7203 -2.1529 -0.1286
C 0.6421 -1.2800 -0.7931
H 3.4007 -3.6553 -2.8101
O -0.5294 -1.1803 0.0311
C -4.8779 1.1998 2.7992
C -3.9539 2.1791 3.1296
H 0.3437 0.5267 -1.8729
H 1.2504 -2.6504 0.7215
O -2.0570 3.9647 3.9456
C 1.1171 0.1222 -1.2131
H -1.0734 3.6114 1.1288
O -1.0529 4.0810 1.9875
C 2.5137 -0.5782 -3.2906
C 3.0334 -2.7721 -2.2845
H 0.2828 -1.7986 -1.6759
N 2.1844 -1.9946 -3.1902
C 2.4516 0.1451 -1.9552
C -4.7091 0.4537 1.6388
H -3.4532 0.1109 -0.0742
C -3.6154 0.6963 0.8198
H 0.4566 -0.8345 1.8228
H 2.5371 -1.5504 0.2784
H 2.7132 1.1901 -2.1424
H 2.0867 0.7189 0.6205
SMILES: O=C(O)c1ccccc1S[C@H]1CO[C@@H]2CCCNCC[C@@H]2C1

36
C14H17NO4
H 0.8689 -0.3976 -3.9650
H 2.6287 2.6252 0.3101
H 1.9264 -2.1823 -2.5286
C -0.4246 -1.4566 0.4723
C 1.0258 -1.7273 -2.1196
C 1.5408 1.6872 -1.3197
H 2.6005 0.1536 -2.3277
H -4.3822 3.2135 1.6063
H -1.6560 1.0496 0.4576
H 1.7246 2.4777 -2.0481
H 2.3175 -1.6511 0.8387
C 2.4805 -0.8749 0.0932
C 0.6387 -0.4346 -2.9038
C 2.5631 0.5173 0.7494
C 1.3765 -0.8107 -0.9315
H -4.2219 -1.3424 3.0038
H -0.4052 -0.1746 -2.7442
H 3.4116 -1.1026 -0.4300
C -3.4229 -1.0308 2.3552
N -1.5923 -0.9938 1.0956
O -0.0221 -2.5799 0.6065
C -4.1428 1.4165 2.0338
O -5.1339 1.3930 2.7201
O 0.1209 -0.4847 -0.2473
H 3.4315 0.5527 1.4079
C -2.1224 0.2731 1.0328
H 3.6117 1.6457 -0.7582
C 2.6453 1.6878 -0.2468
H -2.1211 -2.8188 2.0679
H 0.5647 1.8727 -0.8690
C 1.5885 0.3124 -1.9411
C -2.3891 -1.7917 1.9058
O -3.7351 2.5326 1.3861
H 1.6868 0.6557 1.3859
C -3.2548 0.2797 1.8031
H 0.2736 -2.4914 -1.9512
SMILES: O=C(O)c1ccn(C(=O)O[C@]23CCCC[C@@H]2CC3)c1

25
C9H4F3N5O4
C 2.2571 -1.4908 -0.3023
H 0.3842 -3.7987 -1.3297
H 3.9053 -2.6643 -1.1317
C 1.2228 0.4713 0.8802
N -1.7178 1.5009 -0.4964
C 1.0497 -2.3247 -0.4071
N 2.2904 -0.3186 0.4108
C -2.9765 1.7355 -0.0945
C 4.3140 -0.7380 -0.0473
F -5.0303 2.7743 -0.6136
C -3.8091 2.5542 -1.0661
O 0.2423 0.4763 -0.0571
O 1.2195 1.0734 1.9016
H -1.0081 -0.2689 2.2525
H 5.3792 -0.5885 -0.0684
N -3.5547 1.3416 1.0182
F -3.9026 1.9169 -2.2344
O 1.1854 -3.2594 -1.3558
C 3.5592 -1.7905 -0.6109
N -2.8204 0.6063 1.8682
N 3.5487 0.1453 0.5698
C -1.0220 0.8016 0.3496
F -3.2253 3.7310 -1.2906
C -1.5701 0.3324 1.5555
O 0.0789 -2.2185 0.2996
SMILES: O=C(O)c1ccnn1C(=O)Oc1cnnc(C(F)(F)F)n1

16
C5H5N3O3
H 1.9062 -1.1815 -0.3392
H 2.1336 2.8381 1.3552
O 2.4677 0.7485 0.5225
N -1.3937 -0.7938 -0.4424
C 0.9016 -1.5009 -0.5542
C -2.0474 0.2916 -0.0431
O 1.2453 2.5218 1.1470
H -1.3851 2.2428 0.8223
N -0.0865 -0.5428 -0.2324
C 1.3955 1.2827 0.6500
O -0.5197 -3.1170 -1.3453
N 0.7384 -2.6649 -1.0550
H -1.1618 -2.4194 -1.1040
C 0.0894 0.7061 0.3015
H -3.1199 0.3221 -0.1164
C -1.1637 1.2666 0.4336
SMILES: O=C(O)c1ccnn1/C=N\O

32
C14H14N2O2
H -0.2538 -2.5706 -1.1911
H 2.9523 0.7308 1.8457
C -1.3820 0.2679 -1.0759
H 1.4019 0.1870 3.7008
H -1.5577 -0.8963 -2.7843
C 0.0037 -1.6769 1.2340
H -0.7383 0.6452 -3.0776
H -0.4831 -1.3718 3.2997
H 0.7124 -1.3769 -3.2713
C 0.6451 -1.9509 -1.1990
C 0.5411 -0.8972 -2.3065
C 1.9264 -0.4992 0.4216
C -2.5528 0.7651 1.2791
H -0.8342 -2.3399 1.0608
C 0.1968 -1.1228 2.4964
H -1.1948 2.4217 1.5217
C 0.8589 -1.3679 0.1775
H 1.3281 -0.1552 -2.1853
H -3.0660 0.8977 2.2209
N -2.9869 -0.2403 0.5317
C -0.8220 -0.1957 -2.3914
O 0.7417 2.1754 -1.8650
C -0.9120 1.3653 -0.3246
N -2.3989 -0.4845 -0.6376
C -1.5161 1.6073 0.8918
H 1.2217 3.7044 -0.2815
H 1.4836 -2.6122 -1.4289
O 0.5119 3.1846 0.1152
C 1.2525 -0.2476 2.7223
C 2.1212 0.0593 1.6790
H 2.6104 -0.2531 -0.3808
C 0.1888 2.2471 -0.7977
SMILES: O=C(O)c1ccnnc1CCCc1ccccc1

26
C8H9FN2O5S
O -0.2432 -0.1841 -3.6402
H -0.1382 0.6521 -4.1117
C 0.2364 -1.2235 -1.6171
C 0.1041 0.9841 1.7307
H 1.0612 1.4242 -0.0839
H -1.8688 -0.1541 1.2895
O 3.0842 -0.1987 -0.2796
N -1.7472 1.8362 2.1112
C 0.8406 -1.4356 -0.4084
H -0.1478 3.1466 1.4525
H -0.7190 -4.1842 -0.5526
C 0.3435 -0.0165 -2.4429
F -1.4073 1.1738 -0.1281
S 1.9680 -0.4666 0.5529
H -0.0680 2.7014 3.1824
N 1.2010 0.9411 0.8010
C -1.3448 0.7960 1.2228
H -2.5053 2.4346 1.8182
C -0.3521 -3.2099 -0.8153
O 2.0850 -1.1311 1.8038
H 0.3221 0.3327 2.5703
H -1.1535 -2.5800 -2.7428
O 0.4878 -2.6357 0.0896
C -0.5423 -2.3948 -1.8786
O 0.8764 1.0156 -2.1155
C -0.3728 2.3763 2.1916
SMILES: O=C(O)c1ccoc1S(=O)(=O)N[C@H]1CN[C@H]1F